Proton affinity by substituent, computed (gas phase, 298.15 K, ±2 kJ/mol)

substituent	molecule	product	proton affinity (kJ/mol)
acetoxy	C=Cc1cccc(OC(C)=O)n1	C=Cc1cccc(OC(C)=O)[nH+]1	952
ethyl	C=Cc1cccc(CC)n1	C=Cc1cccc(CC)[nH+]1	960
trifluoromethyl	C=Cc1cccc(C(F)(F)F)n1	C=Cc1cccc(C(F)(F)F)[nH+]1	900
methoxy	C=Cc1cccc(OC)n1	C=Cc1cccc(OC)[nH+]1	943
cyclopropyl	C=Cc1cccc(C2CC2)n1	C=Cc1cccc(C2CC2)[nH+]1	957
chloro	C=Cc1cccc(Cl)n1	C=Cc1cccc(Cl)[nH+]1	914
ethynyl	C#Cc1cccc(C=C)n1	C#Cc1cccc(C=C)[nH+]1	943
acetyl	C=Cc1cccc(C(C)=O)n1	C=Cc1cccc(C(C)=O)[nH+]1	943
methylthio	C=Cc1cccc(SC)n1	C=Cc1cccc(SC)[nH+]1	945
methylsulfonyl	C=Cc1cccc(S(C)(=O)=O)n1	C=Cc1cccc(S(C)(=O)=O)[nH+]1	914
nitro	C=Cc1cccc([N+](=O)[O-])n1	C=Cc1cccc([N+](=O)[O-])[nH+]1	888
amino	C=Cc1cccc(N)n1	C=Cc1cccc(N)[nH+]1	956
fluoro	C=Cc1cccc(F)n1	C=Cc1cccc(F)[nH+]1	897
isopropyl	C=Cc1cccc(C(C)C)n1	C=Cc1cccc(C(C)C)[nH+]1	963
aminomethyl	C=Cc1cccc(CN)n1	C=Cc1cccc(CN)[nH+]1	989
carbamoyl	C=Cc1cccc(C(N)=O)n1	C=Cc1cccc(C(N)=O)[nH+]1	935
hydroxymethyl	C=Cc1cccc(CO)n1	C=Cc1cccc(CO)[nH+]1	962
dimethylamino	C=Cc1cccc(N(C)C)n1	C=Cc1cccc(N(C)C)[nH+]1	982
vinyl	C=Cc1cccc(C=C)n1	C=Cc1cccc(C=C)[nH+]1	952
tert-butyl	C=Cc1cccc(C(C)(C)C)n1	C=Cc1cccc(C(C)(C)C)[nH+]1	968